## Calculated conformers (isolated molecules, atoms numbered as in the SMILES, hydrogens last, machine-learned potential, ±0.1 kcal/mol)

### C[P@@](CN)c1nc(Cl)nc(C(F)F)n1

conformer: shape | ΔE (kcal/mol)
- 1: C1-P2-C3-N4 52°; P2-C3-N4-H20 -161°; C1-P2-C5-N6 47°; N9-C10-C11-F12 -120° | 0.00
- 2: C1-P2-C3-N4 52°; P2-C3-N4-H20 82°; C1-P2-C5-N6 -138°; N9-C10-C11-F12 120° | 0.45
- 3: C1-P2-C3-N4 -178°; P2-C3-N4-H20 -61°; C1-P2-C5-N6 -146°; N9-C10-C11-F12 117° | 0.76
- 4: C1-P2-C3-N4 49°; P2-C3-N4-H20 -75°; C1-P2-C5-N6 -157°; N9-C10-C11-F12 121° | 1.11
- 5: C1-P2-C3-N4 -177°; P2-C3-N4-H20 59°; C1-P2-C5-N6 40°; N9-C10-C11-F12 -61° | 1.34

### C[P@@](CN)c1nc(F)cs1

- 1: C1-P2-C3-N4 43°; P2-C3-N4-H16 49°; C1-P2-C5-N6 -35° | 0.00
- 2: C1-P2-C3-N4 175°; P2-C3-N4-H16 -56°; C1-P2-C5-N6 -163° | 0.14
- 3: C1-P2-C3-N4 42°; P2-C3-N4-H16 -62°; C1-P2-C5-N6 -102° | 0.86
- 4: C1-P2-C3-N4 -75°; P2-C3-N4-H16 172°; C1-P2-C5-N6 -47° | 1.03
- 5: C1-P2-C3-N4 175°; P2-C3-N4-H16 67°; C1-P2-C5-N6 -42° | 1.35